Reaction thermochemistry (calculated, isolated molecules, 298.15 K, ±0.6 kcal/mol)

reaction: type | heat of reaction (kcal/mol) | Gibbs energy of reaction (kcal/mol)
O=[N+]([O-])C1C=CCC1 + Cl (hydrogen chloride) = O=[N+]([O-])C1CCC(Cl)C1: addition of hydrogen chloride to the C=C bond | -14.2 | -3.4
OB(O)C1C=CCC1 + Br (hydrogen bromide) = OB(O)C1CCC(Br)C1: addition of hydrogen bromide to the C=C bond | -17.1 | -5.7
OC1=CCCC1 + Cl (hydrogen chloride) = OC1CCCC1Cl: addition of hydrogen chloride to the C=C bond | -11.4 | -0.6